# Enthalpies of homolysis, calculated (isolated molecules, 298.15 K, some bonds left out, ±0.02 eV)

## O=C(CCO)C(=O)c1ccc(C(F)(F)F)cc1

bond  radicals formed                                               enthalpy of homolysis (eV)
C-F   O=C(CCO)C(=O)c1ccc([C](F)F)cc1 + [F] (fluorine atom)          5.033
C-H   O=C(CCO)C(=O)c1c[c]c(C(F)(F)F)cc1 + [H] (hydrogen atom)       4.957
C-H   O=C(CCO)C(=O)c1[c]cc(C(F)(F)F)cc1 + [H] (hydrogen atom)       4.896
C-C   O=C(CCO)C(=O)c1cc[c]cc1 + F[C](F)F                            4.741
O-H   [O]CCC(=O)C(=O)c1ccc(C(F)(F)F)cc1 + [H] (hydrogen atom)       4.645
C-C   O=[C]C(=O)CCO + FC(F)(F)c1cc[c]cc1                            4.153
C-O   [CH2]CC(=O)C(=O)c1ccc(C(F)(F)F)cc1 + [OH] (hydroxyl radical)  4.149
C-H   O=C(C[CH]O)C(=O)c1ccc(C(F)(F)F)cc1 + [H] (hydrogen atom)      4.133
C-H   O=C([CH]CO)C(=O)c1ccc(C(F)(F)F)cc1 + [H] (hydrogen atom)      4.042
C-C   O=[C]C(=O)c1ccc(C(F)(F)F)cc1 + [CH2]CO                        3.634
C-C   [CH2]C(=O)C(=O)c1ccc(C(F)(F)F)cc1 + [CH2]O                    3.528
C-C   O=[C]CCO + O=[C]c1ccc(C(F)(F)F)cc1                            3.174

## NC(C[N+](=O)[O-])C(F)F

bond  radicals formed                                  enthalpy of homolysis (eV)
C-F   NC([CH]F)C[N+](=O)[O-] + [F] (fluorine atom)     5.272
N-H   [NH]C(C[N+](=O)[O-])C(F)F + [H] (hydrogen atom)  4.497
C-H   NC(C[N+](=O)[O-])[C](F)F + [H] (hydrogen atom)   4.487
C-H   NC([CH][N+](=O)[O-])C(F)F + [H] (hydrogen atom)  4.245
C-H   N[C](C[N+](=O)[O-])C(F)F + [H] (hydrogen atom)   3.923
C-N   [NH2] (amino radical) + O=[N+]([O-])C[CH]C(F)F   3.869
C-C   N[CH]C[N+](=O)[O-] + F[CH]F                      3.684
C-C   N[CH]C(F)F + [CH2][N+](=O)[O-]                   3.611
C-N   [CH2]C(N)C(F)F + O=[N+][O-]                      2.650

## O=S(=O)(NCC1CCON1)c1c[nH]c2c1CCN2

bond  radicals formed                                             enthalpy of homolysis (eV)
C-H   O=S(=O)(NCC1CCON1)c1[c][nH]c2c1CCN2 + [H] (hydrogen atom)   5.036
N-H   O=S(=O)([N]CC1CCON1)c1c[nH]c2c1CCN2 + [H] (hydrogen atom)   4.483
C-H   O=S(=O)(NCC1[CH]CON1)c1c[nH]c2c1CCN2 + [H] (hydrogen atom)  4.308
C-H   O=S(=O)(N[CH]C1CCON1)c1c[nH]c2c1CCN2 + [H] (hydrogen atom)  4.149
C-H   O=S(=O)(NC[C]1CCON1)c1c[nH]c2c1CCN2 + [H] (hydrogen atom)   4.126
C-H   O=S(=O)(NCC1C[CH]ON1)c1c[nH]c2c1CCN2 + [H] (hydrogen atom)  4.104
C-S   O=[S](=O)NCC1CCON1 + [c]1c[nH]c2c1CCN2                      4.044
C-H   O=S(=O)(NCC1CCON1)c1c[nH]c2c1C[CH]N2 + [H] (hydrogen atom)  4.008
C-N   [NH]S(=O)(=O)c1c[nH]c2c1CCN2 + [CH2]C1CCON1                 4.007
C-H   O=S(=O)(NCC1CCON1)c1c[nH]c2c1[CH]CN2 + [H] (hydrogen atom)  3.744
C-C   [CH2]NS(=O)(=O)c1c[nH]c2c1CCN2 + [CH]1CCON1                 3.660
N-H   O=S(=O)(NCC1CCO[N]1)c1c[nH]c2c1CCN2 + [H] (hydrogen atom)   3.455
N-S   O=[S](=O)c1c[nH]c2c1CCN2 + [NH]CC1CCON1                     3.299
N-H   O=S(=O)(NCC1CCON1)C1=C[N]C2=C1CCN2 + [H] (hydrogen atom)    3.265
N-H   O=S(=O)(NCC1CCON1)c1c[nH]c2c1CC[N]2 + [H] (hydrogen atom)   3.187

## COC(=O)C(Br)CO

bond  radicals formed                              enthalpy of homolysis (eV)
O-H   COC(=O)C(Br)C[O] + [H] (hydrogen atom)       4.667
C-O   C[O] (methoxy radical) + O=[C]C(Br)CO        4.436
C-H   [CH2]OC(=O)C(Br)CO + [H] (hydrogen atom)     4.336
C-O   [CH2]C(Br)C(=O)OC + [OH] (hydroxyl radical)  4.066
C-H   COC(=O)[C](Br)CO + [H] (hydrogen atom)       4.045
C-C   CO[C]=O + OC[CH]Br                           3.971
C-O   [CH3] (methyl radical) + [O]C(=O)C(Br)CO     3.929
C-C   COC(=O)[CH]Br + [CH2]O                       3.595
C-Br  COC(=O)[CH]CO + [Br] (bromine atom)          2.758